Reaction thermochemistry, computed (gas phase, 298.15 K, ±0.04 eV):

reaction	type	ΔH (eV)	Gibbs energy of reaction (eV)
C=CC(Br)SC=COc1ccccc1 + O[N+](=O)[O-] -> C=CC(Br)SC=COc1cccc([N+](=O)[O-])c1 + O	nitration of the aromatic ring with nitric acid	-1.245	-1.171
C=CC(Br)SC=COc1ccccc1 + Cl -> C=CC(Cl)SC=COc1ccccc1 + Br	exchange of bromine for chlorine	0.134	0.141